Bonds broken and formed, calculated (isolated molecules, 298.15 K, bond dissociation enthalpies in kJ/mol, from a machine-learned potential, ±3 kJ/mol)

Cc1ccc(C=CC=Nc2ccc(C)cc2)cc1 + ClCl (chlorine) → Cc1ccc(C=CC=Nc2ccc(CCl)cc2)cc1 + Cl (hydrogen chloride)
Broken: C-H in Cc1ccc(C=CC=Nc2ccc(C)cc2)cc1 368.4, Cl-Cl in ClCl (chlorine) 242.0
Formed: C-Cl in Cc1ccc(C=CC=Nc2ccc(CCl)cc2)cc1 294.5, H-Cl in Cl (hydrogen chloride) 431.1
ΔH = 610.4 - 725.6 = -115.2 kJ/mol

c1ccc2c(c1)nnc1cnoc12 + Cl (hydrogen chloride) → Clc1ccc2c(c1)nnc1cnoc12 + [H][H] (hydrogen)
Broken: C-H in c1ccc2c(c1)nnc1cnoc12 473.8, Cl-H in Cl (hydrogen chloride) 431.1
Formed: C-Cl in Clc1ccc2c(c1)nnc1cnoc12 403.0, H-H in [H][H] (hydrogen) 435.4
ΔH = 904.9 - 838.4 = 66.5 kJ/mol